Calculated positions (bohr), relaxed molecules. Atoms in the order of the SMILES, hydrogens last

**C[C@H](C=[N+]=[N-])CCl**

Bonds of each atom but hydrogen, with their lengths:
C1: C2 2.874, H8 2.053, H9 2.063, H10 2.056
C2: C1 2.874, C3 2.849, C6 2.882, H11 2.063
C3: C2 2.849, N4 2.450, H12 2.034
N4: C3 2.450, N5 2.155
N5: N4 2.155
C6: C2 2.882, Cl7 3.382, H13 2.052, H14 2.056
Cl7: C6 3.382

Double bonds: C3=N4, N4=N5

C2 [C@H]: H11, C3, C6 anticlockwise seen from C1

| atom | x (bohr) | y (bohr) | z (bohr) |
| --- | --- | --- | --- |
| C1 | -0.968 | -2.301 | -0.783 |
| C2 | 0.177 | -0.314 | 0.949 |
| C3 | -1.390 | 2.063 | 1.047 |
| N4 | -3.035 | 2.537 | -0.706 |
| N5 | -4.497 | 2.896 | -2.248 |
| C6 | 2.853 | 0.395 | 0.146 |
| Cl7 | 4.997 | -2.199 | 0.482 |
| H8 | 0.194 | -3.994 | -0.786 |
| H9 | -1.085 | -1.604 | -2.721 |
| H10 | -2.864 | -2.803 | -0.166 |
| H11 | 0.281 | -1.073 | 2.864 |
| H12 | -1.159 | 3.519 | 2.449 |
| H13 | 3.598 | 1.916 | 1.304 |
| H14 | 2.897 | 0.961 | -1.830 |

**CN(/C=C\CC(=O)O)CC1CCC1**

Bonds of each atom but hydrogen, with their lengths:
C1: N2 2.773, H14 2.071, H15 2.056, H16 2.056
N2: C1 2.773, C3 2.709, C9 2.782
C3: N2 2.709, C4 2.518, H17 2.060
C4: C3 2.518, C5 2.847, H18 2.046
C5: C4 2.847, C6 2.880, H19 2.063, H20 2.051
C6: C5 2.880, O7 2.270, O8 2.524
O7: C6 2.270
O8: C6 2.524, H21 1.873
C9: N2 2.782, C10 2.847, H22 2.079, H23 2.065
C10: C9 2.847, C11 2.923, C13 2.919, H24 2.063
C11: C10 2.923, C12 2.918, H25 2.055, H26 2.061
C12: C11 2.918, C13 2.917, H27 2.054, H28 2.057
C13: C10 2.919, C12 2.917, H29 2.054, H30 2.063

Double bonds: C3=C4, C6=O7

C3=C4 Z: N2 and C5 on the same side

| atom | x (bohr) | y (bohr) | z (bohr) |
| --- | --- | --- | --- |
| C1 | 1.745 | 0.550 | -4.924 |
| N2 | 1.191 | -0.042 | -2.272 |
| C3 | 3.178 | -1.599 | -1.290 |
| C4 | 4.372 | -1.160 | 0.883 |
| C5 | 3.833 | 0.937 | 2.732 |
| C6 | 4.382 | 3.593 | 1.762 |
| O7 | 5.856 | 4.991 | 2.775 |
| O8 | 3.052 | 4.299 | -0.264 |
| C9 | -1.277 | -1.311 | -2.072 |
| C10 | -2.302 | -1.337 | 0.584 |
| C11 | -3.303 | 1.167 | 1.711 |
| C12 | -5.494 | -0.347 | 2.903 |
| C13 | -4.966 | -2.467 | 0.970 |
| H14 | 1.804 | -1.159 | -6.092 |
| H15 | 3.564 | 1.502 | -5.040 |
| H16 | 0.291 | 1.808 | -5.652 |
| H17 | 3.722 | -3.205 | -2.459 |
| H18 | 5.870 | -2.460 | 1.384 |
| H19 | 1.845 | 0.892 | 3.283 |
| H20 | 4.962 | 0.688 | 4.426 |
| H21 | 2.034 | 2.851 | -0.876 |
| H22 | -1.144 | -3.247 | -2.819 |
| H23 | -2.591 | -0.278 | -3.285 |
| H24 | -0.959 | -2.235 | 1.867 |
| H25 | -2.083 | 2.250 | 2.961 |
| H26 | -3.977 | 2.411 | 0.212 |
| H27 | -7.362 | 0.508 | 2.904 |
| H28 | -5.033 | -0.950 | 4.815 |
| H29 | -5.103 | -4.418 | 1.599 |
| H30 | -6.111 | -2.229 | -0.729 |

**Nc1cccc(/C=C/c2ccco2)c1**

Bonds of each atom but hydrogen, with their lengths:
N1: C2 2.640, H15 1.901, H16 1.903
C2: N1 2.640, C3 2.636, C14 2.636
C3: C2 2.636, C4 2.630, H17 2.043
C4: C3 2.630, C5 2.618, H18 2.044
C5: C4 2.618, C6 2.647, H19 2.042
C6: C5 2.647, C7 2.764, C14 2.636
C7: C6 2.764, C8 2.540, H20 2.047
C8: C7 2.540, C9 2.720, H21 2.044
C9: C8 2.720, C10 2.579, O13 2.578
C10: C9 2.579, C11 2.700, H22 2.032
C11: C10 2.700, C12 2.560, H23 2.032
C12: C11 2.560, O13 2.569, H24 2.030
O13: C9 2.578, C12 2.569
C14: C2 2.636, C6 2.636, H25 2.047

Double bond: C7=C8
Aromatic bonds: C2:C3, C2:C14, C3:C4, C4:C5, C5:C6, C6:C14, C9:C10, C9:O13, C10:C11, C11:C12, C12:O13

C7=C8 E: C6 and C9 on opposite sides

| atom | x (bohr) | y (bohr) | z (bohr) |
| --- | --- | --- | --- |
| N1 | -3.351 | -5.072 | -6.158 |
| C2 | -2.524 | -2.748 | -5.217 |
| C3 | -2.762 | -0.554 | -6.658 |
| C4 | -2.031 | 1.760 | -5.645 |
| C5 | -1.068 | 1.931 | -3.217 |
| C6 | -0.818 | -0.255 | -1.745 |
| C7 | 0.187 | -0.238 | 0.830 |
| C8 | 1.075 | 1.788 | 2.079 |
| C9 | 2.056 | 1.708 | 4.615 |
| C10 | 3.042 | 3.543 | 6.135 |
| C11 | 3.715 | 2.340 | 8.457 |
| C12 | 3.090 | -0.127 | 8.176 |
| O13 | 2.077 | -0.553 | 5.854 |
| C14 | -1.558 | -2.568 | -2.771 |
| H15 | -2.499 | -6.578 | -5.371 |
| H16 | -3.341 | -5.189 | -8.057 |
| H17 | -3.522 | -0.658 | -8.552 |
| H18 | -2.224 | 3.450 | -6.778 |
| H19 | -0.520 | 3.753 | -2.475 |
| H20 | 0.210 | -2.044 | 1.793 |
| H21 | 1.109 | 3.636 | 1.206 |
| H22 | 3.255 | 5.503 | 5.644 |
| H23 | 4.550 | 3.189 | 10.103 |
| H24 | 3.234 | -1.747 | 9.390 |
| H25 | -1.380 | -4.264 | -1.638 |

**C=C/C=C(\C(=O)C(N)=O)C(C)(C)C**

Bonds of each atom but hydrogen, with their lengths:
C1: C2 2.530, H14 2.044, H15 2.040
C2: C1 2.530, C3 2.746, H16 2.048
C3: C2 2.746, C4 2.537, H17 2.046
C4: C3 2.537, C5 2.822, C10 2.875
C5: C4 2.822, O6 2.292, C7 2.917
O6: C5 2.292
C7: C5 2.917, N8 2.548, O9 2.292
N8: C7 2.548, H18 1.897, H19 1.893
O9: C7 2.292
C10: C4 2.875, C11 2.898, C12 2.883, C13 2.897
C11: C10 2.898, H20 2.061, H21 2.059, H22 2.064
C12: C10 2.883, H23 2.060, H24 2.061, H25 2.059
C13: C10 2.897, H26 2.062, H27 2.060, H28 2.057

Double bonds: C1=C2, C3=C4, C5=O6, C7=O9

C3=C4 Z: C2 and C5 on the same side

| atom | x (bohr) | y (bohr) | z (bohr) |
| --- | --- | --- | --- |
| C1 | -1.675 | -2.450 | 6.621 |
| C2 | -1.910 | -1.746 | 4.202 |
| C3 | 0.249 | -1.135 | 2.619 |
| C4 | 0.129 | -0.464 | 0.175 |
| C5 | -2.398 | -0.308 | -1.071 |
| O6 | -3.125 | -1.772 | -2.678 |
| C7 | -4.118 | 1.925 | -0.321 |
| N8 | -6.451 | 1.730 | -1.326 |
| O9 | -3.373 | 3.628 | 1.020 |
| C10 | 2.388 | 0.170 | -1.487 |
| C11 | 1.880 | 2.686 | -2.832 |
| C12 | 4.797 | 0.425 | 0.076 |
| C13 | 2.769 | -1.913 | -3.464 |
| H14 | 0.166 | -2.595 | 7.498 |
| H15 | -3.306 | -2.888 | 7.766 |
| H16 | -3.784 | -1.633 | 3.383 |
| H17 | 2.078 | -1.270 | 3.526 |
| H18 | -6.800 | 0.329 | -2.557 |
| H19 | -7.681 | 3.149 | -1.087 |
| H20 | 1.521 | 4.192 | -1.472 |
| H21 | 3.509 | 3.201 | -3.981 |
| H22 | 0.251 | 2.552 | -4.092 |
| H23 | 4.602 | 1.877 | 1.524 |
| H24 | 5.304 | -1.352 | 0.988 |
| H25 | 6.350 | 0.957 | -1.167 |
| H26 | 4.359 | -1.422 | -4.681 |
| H27 | 3.176 | -3.714 | -2.551 |
| H28 | 1.098 | -2.157 | -4.638 |